## Enthalpies of isomers, computed (isolated molecules, 298.15 K)

### C12H15NO (±1 kJ/mol)

isomer: enthalpy above the lowest of these (kJ/mol)
CC/C=C/C=N/c1ccc(OC)cc1: 0
CC/C=C\C=N\c1ccc(OC)cc1: 8
CC/C=C/C=N\c1ccc(OC)cc1: 11
CC/C=C\C=N/c1ccc(OC)cc1: 20

### C7H10FNO3 (±2 kJ/mol)

CC(=O)N/C=C\C(=O)OCCF: 24
CC(=O)O[C@@H]1CCN(F)C(=O)C1: 183
CC(=O)N[C@@H]1COC(=O)[C@H]1CF: 0
COC(=O)[C@@H]1CCN(F)C(=O)C1: 207

### C9H14O4 (±2 kJ/mol)

COC(=O)[C@@H]1CC[C@H](C(=O)OC)C1: 55
C=C[C@@H](OC/C=C/OC)C(=O)OC: 307
C=CO[C@@H](/C=C\OC(C)=O)CCO: 238
CC(C)[C@@H]1C(=O)OC[C@H]1CC(=O)O: 0
CC#CCC(CC(=O)O)(OC)OC: 267

### C5H5F4NO (±0.9 kJ/mol)

O=C(CC(F)(F)F)/N=C\CF: 3
O=C(CC(F)(F)F)/N=C/CF: 0

### C8H11N3O3S (±3 kJ/mol)

CC(=O)c1nc(CN)cc(S(C)(=O)=O)n1: 136
NCNS(=O)(=O)c1cccc(C(N)=O)c1: 44
CS(=O)(=O)NC(=O)Nc1ccc(N)cc1: 0
NC(=O)CNS(=O)(=O)c1cccc(N)c1: 26

### C8H13BO3 (±0.9 kJ/mol)

C=CC/C=C\[C@@H](OC=C)B(O)O: 5
C=CC/C=C/[C@@H](OC=C)B(O)O: 0